Reaction enthalpies from bond strengths (calculated, isolated molecules, 298.15 K, bond dissociation enthalpies in kcal/mol, ±0.5 kcal/mol)

CC(C)(O)C#N + C → CC(C)(C)C#N + O
Broken: C-O in CC(C)(O)C#N 84.9, C-H in C 104.7
Formed: C-C in CC(C)(C)C#N 80.1, O-H in O 118.6
ΔH = 189.6 - 198.7 = -9.1 kcal/mol

CCC#CCC(N)=O + OO → CCC#CCC(=O)O + NO
Broken: C-N in CCC#CCC(N)=O 101.1, O-O in OO 50.1
Formed: C-O in CCC#CCC(=O)O 108.8, N-O in NO 63.6
ΔH = 151.2 - 172.4 = -21.2 kcal/mol

CCCC(O)C#N + ClCl → CCCC(O)(Cl)C#N + Cl
Broken: C-H in CCCC(O)C#N 85.5, Cl-Cl in ClCl 57.8
Formed: C-Cl in CCCC(O)(Cl)C#N 69.9, H-Cl in Cl 103.0
ΔH = 143.3 - 172.9 = -29.6 kcal/mol

CCC(C)P(=O)(O)O + ClCl → CC(CCl)P(=O)(O)O + CCl
Broken: C-C in CCC(C)P(=O)(O)O 88.7, Cl-Cl in ClCl 57.8
Formed: C-Cl in CC(CCl)P(=O)(O)O 83.7, C-Cl in CCl 83.6
ΔH = 146.5 - 167.3 = -20.8 kcal/mol